# Conformers of Cc1ccc([C@@H](C)OO)cc1, calculated (isolated molecules, atoms numbered as in the SMILES, hydrogens last, machine-learned potential, ±0.4 kJ/mol)

conformer: shape | energy above the lowest (kJ/mol)
1: C4-C5-C6-C7 106°; C5-C6-O8-O9 66°; C6-O8-O9-H21 -86° | 0.0
2: C4-C5-C6-C7 97°; C5-C6-O8-O9 63°; C6-O8-O9-H21 119° | 5.2
3: C4-C5-C6-C7 -180°; C5-C6-O8-O9 -64°; C6-O8-O9-H21 89° | 6.4
4: C4-C5-C6-C7 112°; C5-C6-O8-O9 175°; C6-O8-O9-H21 -116° | 7.0
5: C4-C5-C6-C7 115°; C5-C6-O8-O9 170°; C6-O8-O9-H21 114° | 8.7